## Electron affinities of radicals (calculated, gas phase, 298.15 K, ±0.6 kcal/mol)

radical: anion; electron affinity (kcal/mol)
- CN(C)CN(C)C(=O)[CH]S: CN(C)CN(C)C(=O)[CH-]S; 36.1
- CN(C)CN(C)C(=O)C[S]: CN(C)CN(C)C(=O)C[S-]; 57.8
- O=C([CH]c1ccc([N+](=O)[O-])cc1)C=CO: O=C(C=CO)[CH-]c1ccc([N+](=O)[O-])cc1; 70.8
- [O]C=CC(=O)Cc1ccc([N+](=O)[O-])cc1: O=C(C=C[O-])Cc1ccc([N+](=O)[O-])cc1; 80.6